Computed conformers of COC(=O)C[C@@H](C)NC(C)=O (isolated molecules, atoms numbered as in the SMILES, hydrogens last, ±0.004 eV):

{"conformer": "1", "shape": "C1-O2-C3-O4 -1°; O2-C3-C5-C6 146°; C3-C5-C6-C7 -63°; C5-C6-N8-C9 151°; C6-N8-C9-C10 173°; hydrogen bond N8-H···O4 2.15 Å", "delta_e_ev": 0.000}
{"conformer": "2", "shape": "C1-O2-C3-O4 -1°; O2-C3-C5-C6 168°; C3-C5-C6-C7 -64°; C5-C6-N8-C9 84°; C6-N8-C9-C10 -172°", "delta_e_ev": 0.007}
{"conformer": "3", "shape": "C1-O2-C3-O4 -8°; O2-C3-C5-C6 -86°; C3-C5-C6-C7 -178°; C5-C6-N8-C9 86°; C6-N8-C9-C10 -167°", "delta_e_ev": 0.034}
{"conformer": "4", "shape": "C1-O2-C3-O4 -1°; O2-C3-C5-C6 -101°; C3-C5-C6-C7 -178°; C5-C6-N8-C9 163°; C6-N8-C9-C10 -172°; hydrogen bond N8-H···O4 2.22 Å", "delta_e_ev": 0.052}
{"conformer": "5", "shape": "C1-O2-C3-O4 0°; O2-C3-C5-C6 176°; C3-C5-C6-C7 172°; C5-C6-N8-C9 -61°; C6-N8-C9-C10 172°", "delta_e_ev": 0.059}